Enthalpies of isomers, calculated (isolated molecules, 298.15 K)

C7H9NO2 (±0.8 kJ/mol):

{"isomer": "C/C(=C/CC#N)CC(=O)O", "delta_h_relative_to_the_lowest_isomer_listed_kj_per_mol": 0.4}
{"isomer": "C/C(=C\\CC#N)CC(=O)O", "delta_h_relative_to_the_lowest_isomer_listed_kj_per_mol": 0.0}

C9H14O (±0.8 kJ/mol):

{"isomer": "C=C[C@@H]1CCC(=O)[C@H](C)C1", "delta_h_relative_to_the_lowest_isomer_listed_kj_per_mol": 0.0}
{"isomer": "C=C[C@@H]1CCC(=O)[C@@H](C)C1", "delta_h_relative_to_the_lowest_isomer_listed_kj_per_mol": 5.3}

C11H14N2O (±3 kJ/mol):

{"isomer": "Cc1ccc(/C=N/C(=O)CCN)cc1", "delta_h_relative_to_the_lowest_isomer_listed_kj_per_mol": 32.1}
{"isomer": "C=CCNC(=O)Cc1ccc(N)cc1", "delta_h_relative_to_the_lowest_isomer_listed_kj_per_mol": 21.5}
{"isomer": "CC/C=N/C(=O)Cc1ccc(N)cc1", "delta_h_relative_to_the_lowest_isomer_listed_kj_per_mol": 29.0}
{"isomer": "C=CCC(=O)NCc1ccc(N)cc1", "delta_h_relative_to_the_lowest_isomer_listed_kj_per_mol": 23.3}
{"isomer": "CC(=O)CC/N=C/c1ccc(N)cc1", "delta_h_relative_to_the_lowest_isomer_listed_kj_per_mol": 40.0}
{"isomer": "O=C(Cc1ccncc1)NCC1CC1", "delta_h_relative_to_the_lowest_isomer_listed_kj_per_mol": 75.5}
{"isomer": "NC/C=N/C(=O)CCc1ccccc1", "delta_h_relative_to_the_lowest_isomer_listed_kj_per_mol": 54.3}
{"isomer": "NC(=O)C/C=N/CCc1ccccc1", "delta_h_relative_to_the_lowest_isomer_listed_kj_per_mol": 0.0}

C5H9BrClNO (±0.8 kJ/mol):

{"isomer": "CN(O)[C@@H]1[C@H](Br)C[C@@H]1Cl", "delta_h_relative_to_the_lowest_isomer_listed_kj_per_mol": 22.7}
{"isomer": "CN(O)[C@@H]1[C@H](Cl)C[C@H]1Br", "delta_h_relative_to_the_lowest_isomer_listed_kj_per_mol": 7.1}
{"isomer": "CN(O)[C@@H]1[C@@H](Cl)C[C@@H]1Br", "delta_h_relative_to_the_lowest_isomer_listed_kj_per_mol": 5.6}
{"isomer": "CN(O)[C@H]1[C@H](Br)C[C@@H]1Cl", "delta_h_relative_to_the_lowest_isomer_listed_kj_per_mol": 0.0}